Distorted molecules: calculated positions (Å) and forces (eV/Å, ±0.009); atoms in the order of the SMILES, hydrogens last

# CO/C(COC(C)=O)=N/CC(C)=O

Energy above the relaxed shape: 5.440 eV

Positions:
C1 -0.708 -1.164 2.830
O2 0.193 -0.478 2.209
C3 -0.062 -0.132 0.971
C4 1.036 0.703 0.412
O5 2.345 0.020 0.325
C6 2.281 -0.949 -0.649
C7 3.694 -1.576 -0.584
O8 1.452 -1.021 -1.319
N9 -1.240 -0.425 0.527
C10 -1.605 0.052 -0.877
C11 -1.885 1.545 -0.822
C12 -2.778 1.891 -1.986
O13 -1.547 2.231 -0.031
H14 -0.304 -1.516 3.903
H15 -1.616 -0.882 3.106
H16 -0.925 -2.251 2.306
H17 0.632 1.128 -0.573
H18 1.122 1.656 1.059
H19 3.671 -2.200 0.526
H20 3.666 -2.265 -1.443
H21 4.392 -0.906 -0.587
H22 -0.892 -0.088 -1.490
H23 -2.414 -0.483 -1.134
H24 -2.621 1.424 -2.872
H25 -2.684 3.109 -2.103
H26 -3.724 1.762 -1.694

Forces:
C1 1.002 -9.246 3.688
O2 3.425 2.369 -0.321
C3 -2.209 0.203 -1.196
C4 0.047 2.397 -0.708
O5 -2.340 1.459 0.938
C6 14.271 2.715 10.273
C7 -6.102 -6.503 2.019
O8 -12.611 -2.586 -10.768
N9 1.044 0.747 -1.806
C10 -1.130 1.861 7.893
C11 -4.274 -7.999 -8.842
C12 2.807 6.312 1.185
O13 3.757 7.529 8.366
H14 -0.180 0.861 -2.248
H15 -3.963 2.648 0.133
H16 0.546 2.474 0.917
H17 1.273 -0.879 1.068
H18 0.323 -1.818 -0.740
H19 0.382 1.636 -3.345
H20 0.800 0.004 0.578
H21 3.978 3.797 -0.016
H22 5.278 -1.189 -4.630
H23 -2.952 -1.634 -1.068
H24 0.781 -1.451 -2.458
H25 -0.200 -2.971 -0.076
H26 -3.749 -0.738 1.163

# N[C@@H](C(=O)O)C(=O)NCCO

Energy above the relaxed shape: 0.716 eV

Positions:
N1 -2.333 0.810 -0.342
C2 -1.719 -0.416 0.126
C3 -2.137 -1.583 -0.781
O4 -3.081 -1.504 -1.478
O5 -1.486 -2.761 -0.545
C6 -0.210 -0.296 0.141
O7 0.491 -1.359 0.489
N8 0.339 0.818 -0.284
C9 1.735 1.088 -0.370
C10 2.613 0.997 0.820
O11 2.992 -0.359 1.096
H12 -2.888 1.231 0.436
H13 -2.999 0.604 -1.082
H14 -1.985 -0.657 1.107
H15 -0.724 -2.540 -0.041
H16 -0.381 1.475 -0.579
H17 2.180 0.384 -1.196
H18 1.809 2.088 -0.795
H19 3.513 1.591 0.754
H20 2.038 1.406 1.657
H21 2.251 -0.914 1.042

Forces:
N1 -0.930 0.839 1.198
C2 0.867 0.855 -2.020
C3 1.279 -1.810 2.085
O4 -1.275 0.205 -1.478
O5 -2.198 0.903 -1.546
C6 2.678 -3.897 0.739
O7 -2.164 3.228 -0.737
N8 -1.445 0.040 0.802
C9 1.639 -0.482 -3.716
C10 -0.809 -1.595 1.692
O11 2.261 2.157 0.178
H12 0.703 -0.418 -1.064
H13 0.116 -0.147 0.080
H14 -0.571 -0.565 1.552
H15 1.853 0.318 1.147
H16 0.334 0.194 0.051
H17 -0.687 1.133 1.437
H18 -0.003 0.096 0.031
H19 0.192 -0.057 -0.447
H20 0.092 0.040 0.278
H21 -1.932 -1.037 -0.259

# COc1cccc(C[Si](C)(C)C)c1

Energy above the relaxed shape: 2.160 eV

Positions:
C1 2.611 2.660 -1.308
O2 2.255 1.879 -2.409
C3 1.095 1.137 -2.178
C4 0.664 0.255 -3.208
C5 -0.466 -0.488 -3.062
C6 -1.170 -0.454 -1.807
C7 -0.755 0.373 -0.787
C8 -1.487 0.352 0.506
Si9 -0.808 -0.901 1.720
C10 -0.908 -2.543 0.947
C11 -1.772 -0.884 3.251
C12 1.032 -0.442 1.970
C13 0.488 1.060 -1.063
H14 2.936 2.207 -0.478
H15 3.487 3.184 -1.732
H16 1.916 3.465 -1.141
H17 1.357 0.264 -4.150
H18 -0.715 -1.180 -3.875
H19 -1.993 -1.052 -1.798
H20 -2.500 0.076 0.289
H21 -1.424 1.369 0.907
H22 -0.300 -2.688 0.078
H23 -0.512 -3.363 1.664
H24 -1.971 -2.935 0.783
H25 -1.699 0.228 3.759
H26 -1.455 -1.534 4.016
H27 -2.846 -1.102 3.069
H28 1.600 -0.443 1.108
H29 1.125 0.567 2.551
H30 1.483 -1.107 2.738
H31 0.699 1.780 -0.167

Forces:
C1 1.149 3.473 -4.140
O2 -1.750 -1.414 0.283
C3 3.155 -0.880 -5.250
C4 2.447 1.200 -2.248
C5 0.118 -0.470 0.659
C6 2.103 1.230 -1.951
C7 1.109 -1.296 -1.811
C8 0.787 0.854 0.057
Si9 1.673 0.784 -0.710
C10 -0.992 -3.168 1.375
C11 -1.297 3.461 1.330
C12 -1.510 1.000 4.051
C13 -4.213 2.399 8.777
H14 0.637 -2.211 3.097
H15 -0.094 -0.051 0.478
H16 -0.658 0.011 0.452
H17 -1.669 -0.230 1.682
H18 -0.272 0.320 0.529
H19 -2.358 -1.427 0.639
H20 -0.719 0.153 0.044
H21 -0.381 -0.146 0.325
H22 0.088 0.130 -0.794
H23 -0.403 1.367 -0.744
H24 1.300 0.810 -0.157
H25 -0.346 -2.579 -1.282
H26 0.565 -0.957 0.834
H27 0.561 0.284 0.058
H28 1.164 0.101 -1.745
H29 -0.257 -1.334 -1.408
H30 -0.143 -0.079 -0.654
H31 0.208 -1.334 -1.773

# N#CC[C@@](N)(F)C#N

Energy above the relaxed shape: 0.275 eV

Positions:
N1 -0.495 -2.099 2.003
C2 -0.735 -1.283 1.280
C3 -1.044 -0.205 0.332
C4 0.262 0.131 -0.485
N5 1.326 0.379 0.360
F6 0.386 -0.990 -1.376
C7 -0.016 1.306 -1.361
N8 -0.202 2.223 -2.040
H9 -1.843 -0.435 -0.331
H10 -1.332 0.745 0.890
H11 1.556 -0.414 0.950
H12 2.192 0.583 -0.157

Forces:
N1 1.210 -3.733 3.334
C2 -1.584 3.969 -3.597
C3 1.284 1.868 0.987
C4 -2.222 -0.715 -0.514
N5 1.793 -0.189 -0.317
F6 0.402 0.810 0.570
C7 0.369 -0.268 0.108
N8 -0.060 -0.135 0.121
H9 -0.475 -0.459 -0.494
H10 0.383 -1.308 -0.512
H11 -0.412 0.003 0.090
H12 -0.690 0.158 0.224

# FC(F)c1ccccc1

Energy above the relaxed shape: 3.706 eV

Positions:
F1 1.176 -0.228 2.724
C2 0.904 -1.166 1.735
F3 1.951 -1.808 1.256
C4 0.171 -0.233 0.538
C5 0.450 -0.798 -0.775
C6 -0.151 -0.131 -1.862
C7 -0.913 1.006 -1.637
C8 -1.099 1.326 -0.338
C9 -0.312 0.842 0.761
H10 0.114 -1.831 2.083
H11 1.058 -1.894 -0.965
H12 -0.020 -0.550 -2.776
H13 -1.107 1.612 -2.382
H14 -1.469 2.403 -0.084
H15 -0.541 1.326 1.868

Forces:
F1 0.694 -1.470 -0.347
C2 -3.329 3.632 -1.764
F3 0.709 -0.031 0.612
C4 9.513 -14.508 -0.861
C5 -0.580 -1.632 -0.879
C6 1.169 -1.187 3.114
C7 1.487 -3.119 3.253
C8 0.364 5.857 2.070
C9 -8.309 10.660 3.790
H10 0.597 -0.334 0.415
H11 -1.868 3.556 0.813
H12 0.445 -0.790 -2.814
H13 -1.817 2.770 -3.529
H14 -0.053 -2.041 -0.818
H15 0.975 -1.365 -3.055

# [N-]=[N+]=CC(=O)CCC(=O)O

Energy above the relaxed shape: 2.720 eV

Positions:
N1 -2.093 -3.643 -0.573
N2 -1.205 -2.967 -0.719
C3 -0.518 -1.984 -0.815
C4 -0.567 -0.714 -0.673
O5 -1.693 -0.349 -0.378
C6 0.560 0.278 -0.892
C7 0.342 1.537 -0.079
C8 0.458 1.259 1.394
O9 0.825 0.221 1.880
O10 0.115 2.330 2.134
H11 0.750 -2.511 -1.073
H12 0.574 0.521 -1.956
H13 1.514 -0.186 -0.646
H14 -0.646 1.954 -0.267
H15 1.073 2.305 -0.333
H16 0.221 2.067 3.056

Forces:
N1 -0.801 -1.754 0.088
N2 -4.944 -2.414 0.917
C3 12.611 -5.807 -3.233
C4 -1.714 6.645 0.956
O5 -1.766 2.231 0.685
C6 0.172 -0.375 -0.056
C7 -0.114 -0.064 0.020
C8 -0.007 0.026 0.031
O9 -0.014 -0.004 -0.015
O10 0.017 -0.024 -0.058
H11 -3.446 1.593 0.639
H12 -0.003 -0.022 0.014
H13 0.000 -0.004 -0.011
H14 0.002 -0.006 0.009
H15 0.008 -0.020 -0.021
H16 0.000 -0.003 0.035

# CS(=O)(=O)c1cccc(/C=C\C(F)(F)F)c1

Energy above the relaxed shape: 0.540 eV

Positions:
C1 -3.070 0.125 -0.634
S2 -2.410 -1.287 0.209
O3 -3.322 -1.516 1.329
O4 -2.102 -2.253 -0.713
C5 -0.932 -0.631 0.866
C6 -0.863 -0.292 2.186
C7 0.302 0.238 2.744
C8 1.442 0.299 1.938
C9 1.389 -0.078 0.571
C10 2.600 0.022 -0.257
C11 2.700 0.454 -1.523
C12 1.581 0.923 -2.420
F13 0.949 -0.085 -3.036
F14 0.663 1.633 -1.766
F15 2.071 1.740 -3.346
C16 0.145 -0.532 0.094
H17 -2.353 0.385 -1.462
H18 -4.011 -0.249 -1.070
H19 -3.249 0.952 0.044
H20 -1.733 -0.362 2.852
H21 0.387 0.505 3.775
H22 2.399 0.737 2.328
H23 3.508 -0.202 0.258
H24 3.648 0.421 -1.973
H25 0.117 -0.936 -0.935

Forces:
C1 0.394 -0.385 -1.393
S2 -2.811 3.939 4.420
O3 1.168 -0.178 -1.276
O4 0.979 -3.532 -3.122
C5 -1.411 -0.522 1.175
C6 -0.682 1.044 2.592
C7 0.626 -0.684 -1.196
C8 0.931 0.658 -0.386
C9 -0.652 0.283 1.046
C10 -0.857 0.484 -0.259
C11 -1.109 -0.464 0.524
C12 0.479 0.033 0.633
F13 0.045 0.084 -0.095
F14 -0.391 -0.020 0.225
F15 0.191 -0.048 -0.507
C16 3.075 -0.530 -2.977
H17 -0.754 -0.081 0.834
H18 0.309 0.292 0.148
H19 0.079 -0.054 0.060
H20 0.253 -0.191 -0.599
H21 -0.249 0.132 0.361
H22 -1.027 -0.631 -0.294
H23 0.511 -0.198 0.143
H24 1.016 0.166 -0.669
H25 -0.115 0.406 0.613

# N#C[C@@](O)(CCC(=O)O)C1CC1

Energy above the relaxed shape: 7.507 eV

Positions:
N1 -1.154 0.828 -3.689
C2 -0.790 0.450 -2.438
C3 -0.294 0.241 -0.991
O4 0.142 -1.334 -0.837
C5 0.679 1.101 -0.566
C6 1.230 0.886 0.788
C7 2.427 -0.241 0.676
O8 2.749 -0.915 -0.390
O9 3.097 -0.433 2.056
C10 -1.616 0.342 -0.095
C11 -2.471 -1.003 -0.139
C12 -1.656 -0.651 1.152
H13 1.079 -1.196 -1.182
H14 0.180 1.958 -0.582
H15 1.657 1.172 -1.232
H16 0.695 0.495 1.949
H17 1.719 1.905 1.060
H18 3.804 -1.141 2.035
H19 -2.182 1.228 -0.127
H20 -2.249 -1.795 -0.518
H21 -3.575 -0.655 -0.221
H22 -0.838 -1.432 1.320
H23 -2.447 -0.138 1.919

Forces:
N1 3.070 -3.315 10.816
C2 -2.042 3.081 -9.224
C3 -5.793 -6.676 -1.575
O4 0.635 4.079 -1.487
C5 6.121 -0.053 -0.190
C6 3.087 -1.294 4.908
C7 1.790 -2.163 -1.190
O8 -1.144 3.539 5.798
O9 -1.054 -0.202 -3.625
C10 2.344 -5.512 -0.516
C11 -3.857 11.782 5.513
C12 -3.304 1.724 -0.651
H13 -1.422 -0.866 0.708
H14 -1.379 4.368 -0.098
H15 -2.200 -0.072 0.895
H16 0.878 1.275 -4.108
H17 -0.415 -1.952 -0.085
H18 -1.253 1.055 -0.640
H19 -0.340 0.946 0.156
H20 2.923 -8.546 -5.082
H21 1.882 -1.214 0.563
H22 -1.257 1.825 0.188
H23 2.727 -1.810 -1.076